## Bond dissociation enthalpy by substituent, computed (isolated molecules, 298.15 K, ±0.6 kcal/mol)

| substituent | molecule | product | bond dissociation enthalpy (kcal/mol) |
| --- | --- | --- | --- |
| phenyl | N#Cc1cccc(C(=O)Cc2ccccc2)c1 | N#Cc1[c]ccc(C(=O)Cc2ccccc2)c1 + [H] | 114.7 |
| vinyl | C=CCC(=O)c1cccc(C#N)c1 | C=CCC(=O)c1cc[c]c(C#N)c1 + [H] | 114.7 |
| acetyl | CC(=O)CC(=O)c1cccc(C#N)c1 | CC(=O)CC(=O)c1cc[c]c(C#N)c1 + [H] | 114.7 |
| cyclopropyl | N#Cc1cccc(C(=O)CC2CC2)c1 | N#Cc1[c]ccc(C(=O)CC2CC2)c1 + [H] | 114.7 |
| fluoro | N#Cc1cccc(C(=O)CF)c1 | N#Cc1[c]ccc(C(=O)CF)c1 + [H] | 114.7 |
| formyl | N#Cc1cccc(C(=O)CC=O)c1 | N#Cc1[c]ccc(C(=O)CC=O)c1 + [H] | 114.8 |
| hydroxymethyl | N#Cc1cccc(C(=O)CCO)c1 | N#Cc1[c]ccc(C(=O)CCO)c1 + [H] | 114.8 |
| methylsulfonyl | CS(=O)(=O)CC(=O)c1cccc(C#N)c1 | CS(=O)(=O)CC(=O)c1cc[c]c(C#N)c1 + [H] | 114.8 |

| substituent | molecule | product | bond dissociation enthalpy (kcal/mol) |
| --- | --- | --- | --- |
| trifluoromethyl | CC(=O)OCC(=O)c1cccc(C(F)(F)F)c1 | CC(=O)OC[C]=O + FC(F)(F)c1c[c]ccc1 | 98.3 |
| vinyl | C=Cc1cccc(C(=O)COC(C)=O)c1 | C=Cc1c[c]ccc1 + CC(=O)OC[C]=O | 98.5 |
| hydroxymethyl | CC(=O)OCC(=O)c1cccc(CO)c1 | CC(=O)OC[C]=O + OCc1c[c]ccc1 | 98.6 |
| methoxycarbonyl | COC(=O)c1cccc(C(=O)COC(C)=O)c1 | COC(=O)c1c[c]ccc1 + CC(=O)OC[C]=O | 98.8 |
| methylthio | CSc1cccc(C(=O)COC(C)=O)c1 | CSc1c[c]ccc1 + CC(=O)OC[C]=O | 98.9 |
| acetamido | CC(=O)Nc1cccc(C(=O)COC(C)=O)c1 | CC(=O)Nc1c[c]ccc1 + CC(=O)OC[C]=O | 99.1 |
| methoxy | COc1cccc(C(=O)COC(C)=O)c1 | COc1c[c]ccc1 + CC(=O)OC[C]=O | 99.1 |
| dimethylamino | CC(=O)OCC(=O)c1cccc(N(C)C)c1 | CC(=O)OC[C]=O + CN(C)c1c[c]ccc1 | 99.2 |

| substituent | molecule | product | bond dissociation enthalpy (kcal/mol) |
| --- | --- | --- | --- |
| phenyl | CC(=O)OCC(C)Cc1ccccc1 | CC(=O)O[CH]C(C)Cc1ccccc1 + [H] | 97.5 |
| ethyl | CCCC(C)COC(C)=O | CCCC(C)[CH]OC(C)=O + [H] | 98.0 |
| vinyl | C=CCC(C)COC(C)=O | C=CCC(C)[CH]OC(C)=O + [H] | 98.4 |
| formyl | CC(=O)OCC(C)CC=O | CC(=O)O[CH]C(C)CC=O + [H] | 98.6 |
| trifluoromethyl | CC(=O)OCC(C)CC(F)(F)F | CC(=O)O[CH]C(C)CC(F)(F)F + [H] | 98.6 |
| bromo | CC(=O)OCC(C)CBr | CC(=O)O[CH]C(C)CBr + [H] | 98.7 |
| nitro | CC(=O)OCC(C)C[N+](=O)[O-] | CC(=O)O[CH]C(C)C[N+](=O)[O-] + [H] | 98.8 |
| dimethylamino | CC(=O)OCC(C)CN(C)C | CC(=O)O[CH]C(C)CN(C)C + [H] | 99.6 |